# Computed conformers of C1CC[C@H](CCC[C@H]2CCc3nonc32)NC1 (gas phase, atoms numbered as in the SMILES, hydrogens last, ±0.1 kcal/mol)

conformer	shape	relative energy (kcal/mol)
1	C3-C4-C5-C6 170°; C4-C5-C6-C7 177°; C5-C6-C7-C8 178°; C6-C7-C8-C9 176°; C5 on C4 equatorial	0.00
2	C3-C4-C5-C6 152°; C4-C5-C6-C7 53°; C5-C6-C7-C8 79°; C6-C7-C8-C9 180°; C5 on C4 equatorial	0.51
3	C3-C4-C5-C6 -64°; C4-C5-C6-C7 -180°; C5-C6-C7-C8 -179°; C6-C7-C8-C9 -66°; C5 on C4 equatorial	1.92
4	C3-C4-C5-C6 -70°; C4-C5-C6-C7 173°; C5-C6-C7-C8 60°; C6-C7-C8-C9 154°; C5 on C4 equatorial	2.94
5	C3-C4-C5-C6 -61°; C4-C5-C6-C7 -170°; C5-C6-C7-C8 -63°; C6-C7-C8-C9 82°; C5 on C4 equatorial	3.41